Calculated proton affinities of Nc1nncnc1NO (isolated molecules, 298.15 K, ±2 kJ/mol):

| ion formed | atom | proton affinity (kJ/mol) |
| --- | --- | --- |
| Nc1n[nH+]cnc1NO | N | 945 |
| Nc1[nH+]ncnc1NO | N | 917 |
| Nc1nnc[nH+]c1NO | N | 884 |
| [NH3+]c1nncnc1NO | N | 832 |
| Nc1nncnc1[NH2+]O | N | 794 |